**Computed geometry and vibrations of O=C(O)[C@H]1C[C@H]1Cl, C4H5ClO2 (isolated molecules, Å, at the energy minimum)**

12
C4H5ClO2
H 0.943 -2.068 -0.024
C -0.796 -0.921 -0.777
C -0.227 -0.259 0.453
H -0.440 -0.667 1.429
O -0.146 1.912 -0.555
O 0.275 1.689 1.638
H 0.393 2.641 1.531
H -1.003 -0.244 -1.592
C 0.634 -1.124 -0.441
Cl 1.887 -0.424 -1.435
C -0.043 1.212 0.417
H -1.476 -1.748 -0.645

Frequencies (harmonic, cm-1): 56, 134, 218, 348, 372, 456, 606, 634, 676, 767, 806, 842, 948, 991, 1071, 1084, 1132, 1138, 1166, 1217, 1311, 1342, 1448, 1487, 1818, 3153, 3202, 3211, 3255, 3772
Zero-point energy: 55.3 kcal/mol
Entropy at 298.15 K (vibrations below 60 cm^-1 counted as 60): 347.8 J/(mol K)
Rotational constants (GHz): 3.493, 1.638, 1.414